**Computed enthalpies of isomers (gas phase, 298.15 K)**

**C7H13NO3 (±0.2 kcal/mol)**

isomer                              enthalpy above the lowest of these (kcal/mol)
O=[N+]([O-])[C@@H]1CCC[C@@H](CO)C1  0.9
O=[N+]([O-])[C@@H]1CCC[C@H](CO)C1   0.0

**C7H13NO4 (±0.5 kcal/mol)**

isomer                               enthalpy above the lowest of these (kcal/mol)
CC(C)(C)[C@@H](C[N+](=O)[O-])C(=O)O  56.8
CC(=O)OCC(N)COC(C)=O                 0.0
CC(=O)CCOC(=O)OCCN                   11.7
CC(=O)COCOCNC(C)=O                   23.4
COC/C(=N\CC(=O)OC)OC                 42.4

**C7H13NO4S (±0.6 kcal/mol)**

isomer                              enthalpy above the lowest of these (kcal/mol)
CC(=O)N[C@@H]1CCO[C@@H]1S(C)(=O)=O  17.8
CO[C@@]1(SC)OCCC[C@H]1[N+](=O)[O-]  90.8
CS(=O)(=O)O[C@@H]1CCC[C@H]1C(N)=O   0.0
CC(=O)N1CCO[C@@H](S(C)(=O)=O)C1     26.5
COC(=O)CS(=O)(=O)NCC1CC1            38.3
C=C[C@@H](CN)OC(=O)CS(C)(=O)=O      33.5
COC(=O)CNS(=O)(=O)CC1CC1            37.7
CON1CC[C@@H](S(C)(=O)=O)CC1=O       55.7